Geometry and vibrations of C=CC/C=C/C=C/C=C/Br, C9H11Br (calculated, gas phase, Å, at the energy minimum)

Harmonic vibrations (cm^-1): 32, 47, 64, 88, 133, 163, 175, 224, 260, 332, 340, 411, 419, 503, 542, 666, 767, 771, 824, 884, 907, 938, 939, 949, 976, 1020, 1021, 1068, 1127, 1157, 1170, 1206, 1238, 1278, 1303, 1311, 1323, 1324, 1330, 1370, 1456, 1480, 1613, 1668, 1687, 1698, 3028, 3075, 3138, 3142, 3142, 3147, 3152, 3154, 3173, 3214, 3237
Zero-point energy: 447 kJ/mol
Entropy at 298.15 K (vibrations below 60 cm^-1 counted as 60): 459.6 J/(mol K)
Rotational constants (GHz): 7.764, 0.158, 0.157

21
C9H11Br
C 1.897 1.882 2.192
H 1.650 2.055 4.276
C 1.522 0.434 2.054
H 1.349 0.019 3.050
C -2.162 -2.025 -3.895
H 1.181 -0.853 -0.334
H -0.616 0.721 1.576
C 0.296 0.260 1.209
C -0.951 -1.214 -1.939
H 2.346 -0.123 1.603
C 1.907 2.546 3.346
H -3.062 -0.905 -2.369
C -0.921 -0.547 -0.769
Br -3.714 -2.217 -4.935
H -1.294 -2.502 -4.323
C -2.149 -1.359 -2.737
H -1.834 -0.092 -0.397
H 2.153 2.399 1.274
C 0.269 -0.397 0.040
H 2.174 3.592 3.393
H -0.042 -1.671 -2.315